## Calculated binding of pairs of molecules (gas phase, best geometry found, against the relaxed molecules far apart, ±0.1 kcal/mol)

pair	binding energy (kcal/mol)	closest contact
FC/C=C/CCl with COC=O	4.0	F···H 2.38 Å
CC(=N)S with C1CCOC1	6.3	H···O 1.96 Å
N#CC(=O)CCl with C1CO1	8.2	H···O 2.48 Å
C=C/C=N/C#N with c1ccncc1	6.8	H···N 2.61 Å
CC[C@@H](F)Br with CC#N	5.2	H···N 2.56 Å
CC(=O)C(Cl)Cl with ClC(Cl)Cl	5.5	O···H 2.25 Å
Clc1ccccc1 with S=C=S	3.2	C···C 3.63 Å
C=NC(=O)CS with CC(=O)O	9.0	O···H 1.78 Å
C1CC1 with C1CCOC1	3.2	H···H 2.43 Å
NC(=S)CBr with NC=O	13.8	H···O 1.80 Å
CNC(N)=S with C	2.0	H···H 2.72 Å
FC(F)CS with COC=O	4.2	H···O 2.17 Å